## Geometry and vibrations, calculated (gas phase, Å, at the energy minimum)

### CS(=O)(=O)C[C@](N)(C#N)c1ccccc1, C10H12N2O2S

Frequencies (harmonic, cm-1): 34, 50, 74, 110, 134, 157, 196, 212, 241, 254, 272, 307, 345, 364, 405, 413, 432, 457, 473, 498, 537, 593, 626, 663, 704, 713, 732, 761, 798, 865, 868, 897, 943, 956, 982, 985, 998, 1013, 1018, 1051, 1058, 1110, 1133, 1176, 1179, 1206, 1232, 1246, 1278, 1327, 1356, 1360, 1362, 1375, 1431, 1462, 1469, 1484, 1531, 1633, 1649, 1662, 2273, 3062, 3073, 3138, 3167, 3183, 3184, 3190, 3198, 3207, 3213, 3490, 3586
Zero-point energy: 555.1 kJ/mol
Entropy at 298.15 K (vibrations below 60 cm^-1 counted as 60): 497.7 J/(mol K)
Rotational constants (GHz): 1.105, 0.331, 0.305

27
CS(=O)(=O)C[C@](N)(C#N)c1ccccc1
H -0.240 -1.992 -4.207
C -1.463 0.554 1.485
H -0.269 0.688 -1.471
H -1.052 -0.503 -3.654
H 1.877 1.098 1.467
N -1.555 -2.465 -0.202
O 1.670 -0.017 -3.538
C -0.896 2.400 2.927
H -2.212 -0.105 1.066
C -0.121 0.390 1.154
H 1.193 2.889 3.029
C -0.732 -1.667 -0.046
H -2.891 1.668 2.628
C 0.835 1.238 1.715
H -1.086 -1.987 -2.633
O 1.698 -2.096 -2.175
H 1.452 0.731 -1.056
S 1.023 -0.909 -2.624
H 1.913 -1.924 -0.105
N 1.588 -1.256 0.584
C 0.446 2.238 2.596
C -1.848 1.556 2.371
C 0.590 0.079 -1.191
C -0.514 -1.393 -3.341
H -1.195 3.176 3.617
H 1.449 -1.734 1.465
C 0.341 -0.657 0.141

### C=C[C@H](CCO)C[C@H](C=C)c1ccc(OC)cc1, C16H22O2

Frequencies (harmonic, cm-1): 21, 33, 40, 50, 70, 83, 91, 116, 136, 147, 173, 198, 221, 251, 258, 278, 278, 300, 339, 368, 397, 425, 436, 459, 465, 514, 530, 562, 578, 642, 651, 706, 735, 760, 800, 824, 832, 849, 870, 934, 937, 938, 949, 956, 980, 984, 991, 1022, 1028, 1031, 1032, 1072, 1083, 1092, 1124, 1128, 1145, 1162, 1183, 1195, 1197, 1213, 1222, 1228, 1259, 1282, 1290, 1302, 1319, 1328, 1336, 1338, 1351, 1368, 1385, 1393, 1395, 1428, 1452, 1456, 1462, 1479, 1480, 1491, 1506, 1517, 1518, 1552, 1628, 1662, 1688, 1691, 3015, 3019, 3021, 3026, 3028, 3030, 3069, 3087, 3089, 3107, 3124, 3140, 3142, 3157, 3158, 3175, 3176, 3204, 3218, 3232, 3241, 3830
Zero-point energy: 908.9 kJ/mol
Entropy at 298.15 K (vibrations below 60 cm^-1 counted as 60): 594.9 J/(mol K)
Rotational constants (GHz): 0.464, 0.293, 0.223

40
C=C[C@H](CCO)C[C@H](C=C)c1ccc(OC)cc1
O 1.175 -1.392 2.593
C -0.791 3.850 -1.545
H 1.878 -4.900 -3.221
H -0.728 -0.295 0.963
C -0.960 1.776 0.505
H -2.732 -1.470 1.520
C 1.722 -1.559 -1.309
C 0.284 1.863 -0.388
C -2.276 0.483 2.165
H 1.159 2.046 0.243
C -0.304 0.146 -2.155
C -0.136 -1.081 -2.769
C 0.151 0.827 2.589
H -0.180 1.607 3.280
H -1.696 3.798 -0.956
H -0.457 -0.875 3.769
C 0.220 2.999 -1.374
C 1.977 -4.021 -2.592
H 2.968 -3.585 -2.729
H 2.192 -0.032 0.112
H -0.776 -1.395 -3.581
H -1.091 2.722 1.038
H -1.837 1.646 -0.134
H 1.081 1.174 2.136
H 1.849 -4.306 -1.547
H -2.624 1.340 2.734
C 0.529 0.551 -1.105
O 0.962 -3.129 -3.008
C -3.048 -0.600 2.081
H 2.517 -2.201 -0.963
H -1.090 0.808 -2.495
H 1.099 3.102 -2.003
C -0.931 0.627 1.519
C 1.537 -0.313 -0.703
H -0.733 4.631 -2.289
H 0.647 -1.608 1.821
C 0.463 -0.438 3.371
H -4.014 -0.644 2.564
H 1.116 -0.208 4.210
C 0.879 -1.944 -2.345

### C[Si](C)(C)[C@@H]1C[C@H](S(=O)(=O)Nc2cncs2)C1, C10H18N2O2S2Si

Frequencies (harmonic, cm-1): 14, 18, 22, 30, 43, 101, 110, 134, 144, 155, 161, 165, 181, 200, 206, 236, 254, 265, 300, 316, 338, 386, 417, 459, 497, 517, 543, 580, 609, 633, 652, 673, 676, 701, 702, 717, 760, 763, 771, 807, 813, 832, 856, 861, 862, 871, 886, 898, 940, 952, 1008, 1012, 1066, 1088, 1143, 1151, 1192, 1231, 1242, 1256, 1263, 1263, 1271, 1289, 1291, 1295, 1299, 1312, 1322, 1388, 1429, 1457, 1458, 1459, 1460, 1470, 1471, 1476, 1482, 1502, 1564, 3025, 3026, 3028, 3044, 3059, 3069, 3097, 3107, 3108, 3109, 3109, 3111, 3112, 3126, 3142, 3216, 3229, 3582
Zero-point energy: 723.3 kJ/mol
Entropy at 298.15 K (vibrations below 60 cm^-1 counted as 60): 611.4 J/(mol K)
Rotational constants (GHz): 0.765, 0.168, 0.155

35
C[Si](C)(C)[C@@H]1C[C@H](S(=O)(=O)Nc2cncs2)C1
C -1.108 0.295 -0.189
H -0.686 2.435 0.354
H 2.785 -0.365 -1.600
H -1.776 -2.263 -1.810
C -3.440 -1.834 -0.689
C -3.364 -2.747 0.324
H 4.642 -0.093 1.411
C -5.423 -2.082 0.646
H 2.505 3.455 0.288
H 2.786 2.972 1.960
H -0.100 -1.362 0.945
O -0.784 -0.137 -2.740
H -2.493 -3.345 0.544
H -6.393 -1.986 1.108
C 0.097 -0.565 0.232
S -5.004 -1.110 -0.710
O -2.918 0.879 -1.948
C 3.043 2.750 0.924
H 2.436 1.317 -1.980
N -4.499 -2.890 1.079
Si 2.615 0.986 0.482
C 3.005 0.665 -1.316
H -1.920 0.288 0.537
H 3.309 -1.241 1.329
H 3.359 -0.037 2.618
C -0.228 1.559 -0.095
C 0.777 0.734 0.764
H 4.110 2.939 0.797
H 0.532 0.860 1.821
H 0.182 1.822 -1.070
H 4.065 0.839 -1.509
C 3.567 -0.206 1.560
S -1.825 -0.020 -1.771
N -2.468 -1.543 -1.657
H 0.613 -0.967 -0.640